Proton affinities (computed, gas phase, 298.15 K, from a machine-learned potential, ±0.5 kcal/mol):

CCC(C)(C)CCN

ion formed: atom; proton affinity (kcal/mol)
CCC(C)(C)CC[NH3+]: N; 222.0

CCC(C)(C)COC(C)=O

CCC(C)(C)COC(C)=[OH+]: O; 200.8
CCC(C)(C)C[OH+]C(C)=O: O; 184.2